Calculated positions (Å), molecules relaxed and distorted. Atoms in the order of the SMILES, hydrogens last

## C=C/C=C(/C(=O)C(C)=O)C(F)(F)F

Relaxed:
| atom | x (Å) | y (Å) | z (Å) |
| --- | --- | --- | --- |
| C1 | -2.701 | 0.456 | -2.784 |
| C2 | -2.149 | 0.668 | -1.582 |
| C3 | -0.848 | 0.123 | -1.256 |
| C4 | -0.175 | 0.239 | -0.096 |
| C5 | 1.127 | -0.473 | 0.032 |
| O6 | 1.831 | -0.715 | -0.925 |
| C7 | 1.504 | -1.069 | 1.392 |
| C8 | 2.954 | -1.079 | 1.752 |
| O9 | 0.619 | -1.565 | 2.049 |
| C10 | -0.680 | 1.060 | 1.058 |
| F11 | -1.675 | 0.481 | 1.727 |
| F12 | 0.305 | 1.314 | 1.931 |
| F13 | -1.133 | 2.253 | 0.644 |
| H14 | -3.673 | 0.851 | -3.033 |
| H15 | -2.183 | -0.118 | -3.541 |
| H16 | -2.680 | 1.243 | -0.837 |
| H17 | -0.366 | -0.471 | -2.023 |
| H18 | 3.536 | -1.472 | 0.920 |
| H19 | 3.106 | -1.670 | 2.649 |
| H20 | 3.283 | -0.053 | 1.922 |

1322 meV higher:
| atom | x (Å) | y (Å) | z (Å) |
| --- | --- | --- | --- |
| C1 | -2.658 | 0.484 | -2.885 |
| C2 | -2.166 | 0.755 | -1.616 |
| C3 | -0.855 | 0.140 | -1.303 |
| C4 | -0.190 | 0.298 | -0.087 |
| C5 | 1.154 | -0.478 | -0.042 |
| O6 | 1.905 | -0.671 | -0.860 |
| C7 | 1.494 | -1.110 | 1.405 |
| C8 | 2.930 | -1.113 | 1.692 |
| O9 | 0.623 | -1.536 | 2.113 |
| C10 | -0.680 | 1.094 | 1.049 |
| F11 | -1.652 | 0.416 | 1.731 |
| F12 | 0.285 | 1.381 | 1.878 |
| F13 | -1.171 | 2.314 | 0.653 |
| H14 | -3.669 | 0.870 | -3.016 |
| H15 | -2.223 | -0.093 | -3.536 |
| H16 | -2.629 | 1.347 | -0.888 |
| H17 | -0.347 | -0.396 | -2.030 |
| H18 | 3.551 | -1.498 | 0.892 |
| H19 | 3.044 | -1.688 | 2.677 |
| H20 | 3.306 | -0.100 | 1.949 |

## F[C@@H](Cc1ccccc1)OC(F)(F)F

1314 meV higher:
| atom | x (Å) | y (Å) | z (Å) |
| --- | --- | --- | --- |
| F1 | 2.939 | 0.215 | -1.621 |
| C2 | 1.873 | 0.040 | -0.849 |
| C3 | 0.636 | 0.552 | -1.528 |
| C4 | -0.644 | 0.528 | -0.615 |
| C5 | -0.913 | 1.696 | 0.165 |
| C6 | -1.927 | 1.779 | 1.022 |
| C7 | -2.716 | 0.643 | 1.235 |
| C8 | -2.483 | -0.592 | 0.478 |
| C9 | -1.396 | -0.628 | -0.405 |
| O10 | 1.724 | -1.304 | -0.407 |
| C11 | 2.369 | -1.703 | 0.623 |
| F12 | 2.125 | -3.016 | 0.800 |
| F13 | 1.882 | -1.221 | 1.749 |
| F14 | 3.762 | -1.478 | 0.602 |
| H15 | 2.038 | 0.575 | 0.070 |
| H16 | 0.485 | -0.258 | -2.382 |
| H17 | 0.758 | 1.467 | -1.906 |
| H18 | -0.240 | 2.517 | -0.047 |
| H19 | -2.208 | 2.647 | 1.577 |
| H20 | -3.623 | 0.636 | 1.905 |
| H21 | -3.085 | -1.468 | 0.671 |
| H22 | -1.187 | -1.475 | -0.985 |

Relaxed:
| atom | x (Å) | y (Å) | z (Å) |
| --- | --- | --- | --- |
| F1 | 2.912 | 0.153 | -1.647 |
| C2 | 1.840 | 0.031 | -0.807 |
| C3 | 0.585 | 0.475 | -1.520 |
| C4 | -0.598 | 0.520 | -0.594 |
| C5 | -0.899 | 1.689 | 0.104 |
| C6 | -1.966 | 1.729 | 0.995 |
| C7 | -2.744 | 0.595 | 1.198 |
| C8 | -2.451 | -0.575 | 0.507 |
| C9 | -1.384 | -0.611 | -0.383 |
| O10 | 1.697 | -1.330 | -0.474 |
| C11 | 2.345 | -1.737 | 0.638 |
| F12 | 2.174 | -3.039 | 0.753 |
| F13 | 1.865 | -1.149 | 1.736 |
| F14 | 3.648 | -1.475 | 0.596 |
| H15 | 2.048 | 0.618 | 0.087 |
| H16 | 0.417 | -0.214 | -2.348 |
| H17 | 0.786 | 1.461 | -1.937 |
| H18 | -0.299 | 2.577 | -0.057 |
| H19 | -2.190 | 2.644 | 1.525 |
| H20 | -3.575 | 0.626 | 1.887 |
| H21 | -3.054 | -1.459 | 0.659 |
| H22 | -1.154 | -1.525 | -0.916 |

## O[C@H](CCc1ccccc1)[C@@H](O)S

Relaxed:
| atom | x (Å) | y (Å) | z (Å) |
| --- | --- | --- | --- |
| O1 | -1.126 | 0.954 | 1.940 |
| C2 | -1.312 | 0.235 | 0.727 |
| C3 | -0.989 | 1.069 | -0.500 |
| C4 | 0.470 | 1.533 | -0.530 |
| C5 | 1.436 | 0.384 | -0.630 |
| C6 | 1.653 | -0.252 | -1.853 |
| C7 | 2.508 | -1.343 | -1.948 |
| C8 | 3.160 | -1.818 | -0.813 |
| C9 | 2.953 | -1.191 | 0.409 |
| C10 | 2.096 | -0.099 | 0.499 |
| C11 | -2.718 | -0.358 | 0.710 |
| O12 | -2.954 | -1.103 | 1.864 |
| S13 | -3.931 | 1.029 | 0.543 |
| H14 | -1.767 | 1.674 | 1.945 |
| H15 | -0.624 | -0.609 | 0.793 |
| H16 | -1.648 | 1.942 | -0.529 |
| H17 | -1.205 | 0.474 | -1.391 |
| H18 | 0.604 | 2.200 | -1.383 |
| H19 | 0.678 | 2.110 | 0.370 |
| H20 | 1.152 | 0.116 | -2.740 |
| H21 | 2.668 | -1.821 | -2.904 |
| H22 | 3.827 | -2.665 | -0.885 |
| H23 | 3.458 | -1.552 | 1.295 |
| H24 | 1.932 | 0.385 | 1.454 |
| H25 | -2.847 | -1.024 | -0.139 |
| H26 | -2.550 | -0.610 | 2.588 |
| H27 | -4.926 | 0.340 | 1.109 |

4975 meV higher:
| atom | x (Å) | y (Å) | z (Å) |
| --- | --- | --- | --- |
| O1 | -1.153 | 1.072 | 2.041 |
| C2 | -1.251 | 0.195 | 0.764 |
| C3 | -1.008 | 1.173 | -0.573 |
| C4 | 0.518 | 1.541 | -0.684 |
| C5 | 1.449 | 0.373 | -0.520 |
| C6 | 1.706 | -0.204 | -1.961 |
| C7 | 2.495 | -1.357 | -1.965 |
| C8 | 3.233 | -1.857 | -0.734 |
| C9 | 3.011 | -1.145 | 0.505 |
| C10 | 2.072 | -0.140 | 0.667 |
| C11 | -2.748 | -0.260 | 0.734 |
| O12 | -2.861 | -1.094 | 1.828 |
| S13 | -3.899 | 1.026 | 0.492 |
| H14 | -1.736 | 1.805 | 2.033 |
| H15 | -0.688 | -0.624 | 0.742 |
| H16 | -1.577 | 1.965 | -0.404 |
| H17 | -1.276 | 0.322 | -1.350 |
| H18 | 0.734 | 2.089 | -1.486 |
| H19 | 0.657 | 2.083 | 0.375 |
| H20 | 1.194 | 0.222 | -2.748 |
| H21 | 2.660 | -1.769 | -2.814 |
| H22 | 3.802 | -2.637 | -0.919 |
| H23 | 3.406 | -1.645 | 1.210 |
| H24 | 2.066 | 0.376 | 1.529 |
| H25 | -2.791 | -0.990 | -0.096 |
| H26 | -2.451 | -0.623 | 2.629 |
| H27 | -4.984 | 0.381 | 1.108 |

## [N-]=[N+]=C[C@@H]1CCC[C@@H](C=O)C1

448 meV higher:
| atom | x (Å) | y (Å) | z (Å) |
| --- | --- | --- | --- |
| N1 | 1.411 | -0.743 | 3.407 |
| N2 | 0.469 | -0.678 | 2.764 |
| C3 | -0.560 | -0.598 | 1.982 |
| C4 | -0.522 | -1.187 | 0.592 |
| C5 | 0.907 | -1.398 | 0.087 |
| C6 | 1.636 | -0.082 | -0.172 |
| C7 | 0.846 | 0.799 | -1.132 |
| C8 | -0.573 | 1.035 | -0.604 |
| C9 | -1.318 | 1.944 | -1.542 |
| O10 | -2.483 | 1.658 | -2.113 |
| C11 | -1.298 | -0.280 | -0.369 |
| H12 | -1.451 | -0.189 | 2.429 |
| H13 | -1.023 | -2.160 | 0.609 |
| H14 | 0.849 | -1.963 | -0.847 |
| H15 | 1.472 | -2.015 | 0.789 |
| H16 | 1.787 | 0.453 | 0.769 |
| H17 | 2.627 | -0.286 | -0.580 |
| H18 | 0.781 | 0.307 | -2.108 |
| H19 | 1.357 | 1.752 | -1.286 |
| H20 | -0.482 | 1.582 | 0.343 |
| H21 | -0.816 | 2.908 | -1.752 |
| H22 | -2.303 | -0.094 | 0.009 |
| H23 | -1.417 | -0.794 | -1.326 |

Relaxed:
| atom | x (Å) | y (Å) | z (Å) |
| --- | --- | --- | --- |
| N1 | 1.411 | -0.743 | 3.407 |
| N2 | 0.469 | -0.678 | 2.764 |
| C3 | -0.560 | -0.598 | 1.982 |
| C4 | -0.522 | -1.187 | 0.592 |
| C5 | 0.907 | -1.398 | 0.087 |
| C6 | 1.636 | -0.082 | -0.172 |
| C7 | 0.846 | 0.799 | -1.132 |
| C8 | -0.573 | 1.035 | -0.604 |
| C9 | -1.318 | 1.944 | -1.542 |
| O10 | -2.377 | 1.684 | -2.061 |
| C11 | -1.298 | -0.280 | -0.369 |
| H12 | -1.451 | -0.189 | 2.429 |
| H13 | -1.023 | -2.160 | 0.609 |
| H14 | 0.849 | -1.963 | -0.847 |
| H15 | 1.472 | -2.015 | 0.789 |
| H16 | 1.787 | 0.453 | 0.769 |
| H17 | 2.627 | -0.286 | -0.580 |
| H18 | 0.781 | 0.307 | -2.108 |
| H19 | 1.357 | 1.752 | -1.286 |
| H20 | -0.482 | 1.582 | 0.343 |
| H21 | -0.816 | 2.908 | -1.752 |
| H22 | -2.303 | -0.094 | 0.009 |
| H23 | -1.417 | -0.794 | -1.326 |

## C=CCC[C@@](N)(O)[N+](=O)[O-]

Relaxed:
| atom | x (Å) | y (Å) | z (Å) |
| --- | --- | --- | --- |
| C1 | -2.667 | 0.302 | 2.129 |
| C2 | -1.628 | -0.436 | 1.744 |
| C3 | -1.080 | -0.458 | 0.352 |
| C4 | 0.363 | 0.041 | 0.319 |
| C5 | 0.919 | 0.065 | -1.097 |
| N6 | 1.024 | -1.216 | -1.664 |
| O7 | 0.230 | 0.881 | -1.965 |
| N8 | 2.352 | 0.736 | -0.923 |
| O9 | 3.263 | 0.020 | -0.558 |
| O10 | 2.426 | 1.942 | -1.116 |
| H11 | -3.191 | 0.937 | 1.427 |
| H12 | -3.024 | 0.286 | 3.148 |
| H13 | -1.125 | -1.062 | 2.474 |
| H14 | -1.693 | 0.166 | -0.298 |
| H15 | -1.109 | -1.471 | -0.049 |
| H16 | 0.414 | 1.054 | 0.722 |
| H17 | 1.005 | -0.591 | 0.936 |
| H18 | 1.644 | -1.809 | -1.133 |
| H19 | 1.327 | -1.165 | -2.626 |
| H20 | 0.556 | 1.780 | -1.820 |

1808 meV higher:
| atom | x (Å) | y (Å) | z (Å) |
| --- | --- | --- | --- |
| C1 | -2.719 | 0.315 | 2.043 |
| C2 | -1.642 | -0.442 | 1.725 |
| C3 | -1.021 | -0.476 | 0.391 |
| C4 | 0.353 | -0.012 | 0.291 |
| C5 | 0.899 | 0.139 | -1.091 |
| N6 | 1.097 | -1.190 | -1.669 |
| O7 | 0.237 | 0.891 | -2.020 |
| N8 | 2.401 | 0.675 | -1.016 |
| O9 | 3.295 | -0.051 | -0.602 |
| O10 | 2.367 | 1.994 | -1.132 |
| H11 | -3.243 | 0.795 | 1.418 |
| H12 | -2.969 | 0.320 | 3.152 |
| H13 | -1.203 | -1.054 | 2.557 |
| H14 | -1.630 | 0.208 | -0.396 |
| H15 | -1.050 | -1.414 | -0.067 |
| H16 | 0.388 | 1.051 | 0.681 |
| H17 | 0.962 | -0.578 | 0.957 |
| H18 | 1.683 | -1.829 | -1.155 |
| H19 | 1.359 | -1.190 | -2.620 |
| H20 | 0.565 | 1.798 | -1.813 |

## OCNC(=S)NCl

489 meV higher:
| atom | x (Å) | y (Å) | z (Å) |
| --- | --- | --- | --- |
| O1 | -0.164 | 1.873 | -1.313 |
| C2 | 0.841 | 1.116 | -0.697 |
| N3 | 0.432 | -0.241 | -0.260 |
| C4 | -0.432 | -0.441 | 0.620 |
| S5 | -1.186 | 0.712 | 1.604 |
| N6 | -0.836 | -1.751 | 0.820 |
| Cl7 | 0.183 | -2.986 | 0.366 |
| H8 | -0.880 | 2.040 | -0.664 |
| H9 | 1.068 | 1.573 | 0.240 |
| H10 | 1.635 | 0.985 | -1.401 |
| H11 | 0.712 | -0.952 | -0.987 |
| H12 | -1.289 | -1.929 | 1.735 |

Relaxed:
| atom | x (Å) | y (Å) | z (Å) |
| --- | --- | --- | --- |
| O1 | -0.205 | 1.824 | -1.349 |
| C2 | 0.811 | 1.126 | -0.696 |
| N3 | 0.428 | -0.223 | -0.325 |
| C4 | -0.457 | -0.447 | 0.649 |
| S5 | -1.153 | 0.727 | 1.598 |
| N6 | -0.877 | -1.749 | 0.823 |
| Cl7 | 0.148 | -3.041 | 0.342 |
| H8 | -0.880 | 2.005 | -0.684 |
| H9 | 1.122 | 1.637 | 0.215 |
| H10 | 1.646 | 1.047 | -1.386 |
| H11 | 0.683 | -0.990 | -0.926 |
| H12 | -1.267 | -1.914 | 1.740 |